Enthalpies of homolysis of CC(=O)c1cccc(C(=O)NCC(F)(F)F)c1 (computed, gas phase, 298.15 K, from a machine-learned potential, ±0.6 kcal/mol)

bond: radicals formed | enthalpy of homolysis (kcal/mol)
- C-F: CC(=O)c1cccc(C(=O)NC[C](F)F)c1 + fluorine atom, [F] | 127.8
- C-H: CC(=O)c1c[c]cc(C(=O)NCC(F)(F)F)c1 + hydrogen atom, [H] | 113.2
- C-H: CC(=O)c1[c]ccc(C(=O)NCC(F)(F)F)c1 + hydrogen atom, [H] | 112.2
- C-H: CC(=O)c1cc[c]c(C(=O)NCC(F)(F)F)c1 + hydrogen atom, [H] | 111.1
- C-H: CC(=O)c1[c]c(C(=O)NCC(F)(F)F)ccc1 + hydrogen atom, [H] | 110.6
- N-H: CC(=O)c1cccc(C(=O)[N]CC(F)(F)F)c1 + hydrogen atom, [H] | 108.3
- C-C: CC(=O)c1c[c]ccc1 + O=[C]NCC(F)(F)F | 102.5
- C-C: acetyl radical, C[C]=O + O=C(NCC(F)(F)F)c1c[c]ccc1 | 98.2
- C-N: CC(=O)c1cccc([C]=O)c1 + [NH]CC(F)(F)F | 97.3
- C-H: [CH2]C(=O)c1cccc(C(=O)NCC(F)(F)F)c1 + hydrogen atom, [H] | 96.7
- C-N: CC(=O)c1cccc(C([NH])=O)c1 + [CH2]C(F)(F)F | 95.7
- C-H: CC(=O)c1cccc(C(=O)N[CH]C(F)(F)F)c1 + hydrogen atom, [H] | 94.4
- C-C: [CH2]NC(=O)c1cccc(C(C)=O)c1 + F[C](F)F | 92.0
- C-C: methyl radical, [CH3] + O=[C]c1cccc(C(=O)NCC(F)(F)F)c1 | 85.8